## Bond lengths and angles, computed (isolated molecules, atoms numbered as in the SMILES, hydrogens last)

### COC/C=N\CN(C)C

bond: length (Å)
C1-O2: 1.409
O2-C3: 1.404
C3-C4: 1.502
C4=N5: 1.269
N5-C6: 1.464
C6-N7: 1.439
N7-C8: 1.453
N7-C9: 1.454

angle: value (degrees)
C1-O2-C3: 111.5
O2-C3-C4: 108.1
C3-C4-N5: 126.2
C4-N5-C6: 117.5
N5-C6-N7: 113.3
C6-N7-C8: 111.6
C6-N7-C9: 111.8
C8-N7-C9: 111.0

### C#CCCCCCOC

bond: length (Å)
C1#C2: 1.206
C2-C3: 1.463
C3-C4: 1.531
C4-C5: 1.520
C5-C6: 1.521
C6-C7: 1.512
C7-O8: 1.412
O8-C9: 1.406

angle: value (degrees)
C1-C2-C3: 178.6
C2-C3-C4: 112.6
C3-C4-C5: 112.9
C4-C5-C6: 112.3
C5-C6-C7: 112.9
C6-C7-O8: 108.8
C7-O8-C9: 111.6

### C[C@H]1C[C@H](Cl)CC[C@H](Cc2cccc(B(O)O)c2)S1

bond: length (Å)
C1-C2: 1.523
C2-C3: 1.528
C3-C4: 1.522
C4-Cl5: 1.806
C4-C6: 1.528
C6-C7: 1.532
C7-C8: 1.528
C8-C9: 1.536
C9-C10: 1.502
C10:C11: 1.394
C11:C12: 1.390
C12:C13: 1.389
C13:C14: 1.399
C14-B15: 1.564
B15-O16: 1.368
B15-O17: 1.361
C14:C18: 1.399
C8-S19: 1.820
S19-C2: 1.818
C18:C10: 1.392

angle: value (degrees)
C1-C2-C3: 110.4
C1-C2-S19: 108.0
C3-C2-S19: 114.1
C2-C3-C4: 115.2
C3-C4-Cl5: 107.1
C3-C4-C6: 116.0
Cl5-C4-C6: 109.8
C4-C6-C7: 112.8
C6-C7-C8: 117.2
C7-C8-C9: 111.8
C7-C8-S19: 114.0
C9-C8-S19: 114.0
C8-C9-C10: 113.7
C9-C10-C11: 120.3

### C[C@H]1C[C@H](Cl)CC[C@@H](Cc2cccc(B(O)O)c2)S1

bond: length (Å)
C1-C2: 1.523
C2-C3: 1.521
C3-C4: 1.523
C4-Cl5: 1.806
C4-C6: 1.527
C6-C7: 1.526
C7-C8: 1.528
C8-C9: 1.534
C9-C10: 1.506
C10:C11: 1.396
C11:C12: 1.389
C12:C13: 1.391
C13:C14: 1.398
C14-B15: 1.558
B15-O16: 1.368
B15-O17: 1.368
C14:C18: 1.400
C8-S19: 1.816
S19-C2: 1.818
C18:C10: 1.392

angle: value (degrees)
C1-C2-C3: 110.0
C1-C2-S19: 107.5
C3-C2-S19: 113.9
C2-C3-C4: 118.9
C3-C4-Cl5: 110.5
C3-C4-C6: 116.3
Cl5-C4-C6: 111.3
C4-C6-C7: 118.8
C6-C7-C8: 117.3
C7-C8-C9: 111.4
C7-C8-S19: 114.1
C9-C8-S19: 108.1
C8-C9-C10: 112.1
C9-C10-C11: 120.1

### C[C@H]1C[C@@H](Cl)CC[C@H](Cc2cccc(B(O)O)c2)S1

bond: length (Å)
C1-C2: 1.525
C2-C3: 1.529
C3-C4: 1.519
C4-Cl5: 1.803
C4-C6: 1.523
C6-C7: 1.531
C7-C8: 1.529
C8-C9: 1.534
C9-C10: 1.502
C10:C11: 1.395
C11:C12: 1.390
C12:C13: 1.390
C13:C14: 1.398
C14-B15: 1.564
B15-O16: 1.367
B15-O17: 1.362
C14:C18: 1.399
C8-S19: 1.816
S19-C2: 1.819
C18:C10: 1.392

angle: value (degrees)
C1-C2-C3: 110.1
C1-C2-S19: 106.8
C3-C2-S19: 111.7
C2-C3-C4: 115.6
C3-C4-Cl5: 107.2
C3-C4-C6: 117.3
Cl5-C4-C6: 108.8
C4-C6-C7: 112.1
C6-C7-C8: 116.9
C7-C8-C9: 109.7
C7-C8-S19: 114.6
C9-C8-S19: 112.2
C8-C9-C10: 113.8
C9-C10-C11: 120.3

### C[C@H]1C[C@@H](Cl)CC[C@@H](Cc2cccc(B(O)O)c2)S1

bond: length (Å)
C1-C2: 1.523
C2-C3: 1.524
C3-C4: 1.530
C4-Cl5: 1.804
C4-C6: 1.529
C6-C7: 1.527
C7-C8: 1.522
C8-C9: 1.533
C9-C10: 1.503
C10:C11: 1.393
C11:C12: 1.391
C12:C13: 1.389
C13:C14: 1.400
C14-B15: 1.563
B15-O16: 1.367
B15-O17: 1.363
C14:C18: 1.398
C8-S19: 1.814
S19-C2: 1.813
C18:C10: 1.394

angle: value (degrees)
C1-C2-C3: 109.8
C1-C2-S19: 108.4
C3-C2-S19: 114.6
C2-C3-C4: 118.5
C3-C4-Cl5: 111.1
C3-C4-C6: 117.1
Cl5-C4-C6: 110.4
C4-C6-C7: 118.5
C6-C7-C8: 117.5
C7-C8-C9: 110.0
C7-C8-S19: 114.1
C9-C8-S19: 107.6
C8-C9-C10: 113.6
C9-C10-C11: 121.4